Conformers, calculated (gas phase, atoms numbered as in the SMILES, hydrogens last, ±0.4 kJ/mol):

**CSc1cnncc1C(N)=O**

conformer	shape	energy above the lowest (kJ/mol)
1	C1-S2-C3-C4 119°; C7-C8-C9-N10 147°; C8-C9-N10-H17 11°	0.00
2	C1-S2-C3-C4 -154°; C7-C8-C9-N10 50°; C8-C9-N10-H17 -177°	5.58
3	C1-S2-C3-C4 -102°; C7-C8-C9-N10 -63°; C8-C9-N10-H17 -176°	5.74

**CSc1cnncc1S(=O)(=O)N[C@@H]1CC[C@@H]2CCCC[C@@H]2C1**

conformer	shape	energy above the lowest (kJ/mol)
1	C1-S2-C3-C4 6°; C7-C8-S9-O10 171°; C8-S9-N12-C13 -60°; S9-N12-C13-C14 83°; N12 on C13 equatorial; C17 on C16 axial; C20 on C21 equatorial; C15 on C16 equatorial; C22 on C21 axial	0.00
2	C1-S2-C3-C4 -94°; C7-C8-S9-O10 126°; C8-S9-N12-C13 -119°; S9-N12-C13-C14 -84°; N12 on C13 axial; C17 on C16 equatorial; C20 on C21 axial; C15 on C16 axial; C22 on C21 equatorial	11.17
3	C1-S2-C3-C4 17°; C7-C8-S9-O10 131°; C8-S9-N12-C13 77°; S9-N12-C13-C14 -77°	12.37
4	C1-S2-C3-C4 14°; C7-C8-S9-O10 136°; C8-S9-N12-C13 62°; S9-N12-C13-C14 -161°	14.68
5	C1-S2-C3-C4 -90°; C7-C8-S9-O10 -110°; C8-S9-N12-C13 95°; S9-N12-C13-C14 -154°; N12 on C13 axial; C17 on C16 equatorial; C20 on C21 axial; C15 on C16 axial; C22 on C21 equatorial	19.81

**CSc1cnncc1S(=O)(=O)N[C@@H]1CC[C@@H]2CCCC[C@H]2C1**

conformer	shape	energy above the lowest (kJ/mol)
1	C1-S2-C3-C4 97°; C7-C8-S9-O10 7°; C8-S9-N12-C13 -81°; S9-N12-C13-C14 -172°; N12 on C13 axial; C17 on C16 equatorial; C20 on C21 equatorial; C15 on C16 equatorial; C22 on C21 equatorial	0.00
2	C1-S2-C3-C4 11°; C7-C8-S9-O10 5°; C8-S9-N12-C13 -117°; S9-N12-C13-C14 -92°; N12 on C13 axial; C17 on C16 equatorial; C20 on C21 equatorial; C15 on C16 equatorial; C22 on C21 equatorial	10.77
3	C1-S2-C3-C4 -98°; C7-C8-S9-O10 7°; C8-S9-N12-C13 -95°; S9-N12-C13-C14 -113°; N12 on C13 axial; C17 on C16 equatorial; C20 on C21 equatorial; C15 on C16 equatorial; C22 on C21 equatorial	19.86
4	C1-S2-C3-C4 102°; C7-C8-S9-O10 -18°; C8-S9-N12-C13 62°; S9-N12-C13-C14 -162°; N12 on C13 axial; C17 on C16 equatorial; C20 on C21 equatorial; C15 on C16 equatorial; C22 on C21 equatorial	22.92
5	C1-S2-C3-C4 -90°; C7-C8-S9-O10 -110°; C8-S9-N12-C13 96°; S9-N12-C13-C14 -153°; N12 on C13 axial; C17 on C16 equatorial; C20 on C21 equatorial; C15 on C16 equatorial; C22 on C21 equatorial	26.08

**CSc1cnncc1S(=O)(=O)N[C@@H]1CC[C@H]2CCCC[C@@H]2C1**

conformer	shape	energy above the lowest (kJ/mol)
1	C1-S2-C3-C4 15°; C7-C8-S9-O10 136°; C8-S9-N12-C13 66°; S9-N12-C13-C14 -138°; N12 on C13 equatorial; C17 on C16 equatorial; C20 on C21 equatorial; C15 on C16 equatorial; C22 on C21 equatorial	0.00
2	C1-S2-C3-C4 97°; C7-C8-S9-O10 -125°; C8-S9-N12-C13 -70°; S9-N12-C13-C14 -141°; N12 on C13 equatorial; C17 on C16 equatorial; C20 on C21 equatorial; C15 on C16 equatorial; C22 on C21 equatorial	3.76
3	C1-S2-C3-C4 14°; C7-C8-S9-O10 131°; C8-S9-N12-C13 75°; S9-N12-C13-C14 76°; N12 on C13 equatorial; C17 on C16 equatorial; C20 on C21 equatorial; C15 on C16 equatorial; C22 on C21 equatorial	8.48
4	C1-S2-C3-C4 95°; C7-C8-S9-O10 3°; C8-S9-N12-C13 115°; S9-N12-C13-C14 -149°; N12 on C13 equatorial; C17 on C16 equatorial; C20 on C21 equatorial; C15 on C16 equatorial; C22 on C21 equatorial	13.70
5	C1-S2-C3-C4 -97°; C7-C8-S9-O10 136°; C8-S9-N12-C13 -96°; S9-N12-C13-C14 -112°; N12 on C13 equatorial; C17 on C16 equatorial; C20 on C21 equatorial; C15 on C16 equatorial; C22 on C21 equatorial	15.05

**CSc1cnnn1C(=O)O**

conformer	shape	energy above the lowest (kJ/mol)
1	C1-S2-C3-C4 0°; N6-N7-C8-O9 -180°; N7-C8-O10-H15 0°; hydrogen bond O10-H···N6 1.99 Å	0.00
2	C1-S2-C3-C4 120°; N6-N7-C8-O9 -177°; N7-C8-O10-H15 -1°; hydrogen bond O10-H···N6 1.94 Å	7.06
3	C1-S2-C3-C4 0°; N6-N7-C8-O9 -179°; N7-C8-O10-H15 -180°	12.92
4	C1-S2-C3-C4 114°; N6-N7-C8-O9 -168°; N7-C8-O10-H15 -179°	21.07
5	C1-S2-C3-C4 0°; N6-N7-C8-O9 0°; N7-C8-O10-H15 180°	23.41

**CSc1cnnnc1/C=C\C1CCC1**

conformer	shape	energy above the lowest (kJ/mol)
1	C1-S2-C3-C4 -2°; N7-C8-C9-C10 -23°; C9-C10-C11-C12 98°	0.00
2	C1-S2-C3-C4 120°; N7-C8-C9-C10 -26°; C9-C10-C11-C12 -157°	7.36
3	C1-S2-C3-C4 -119°; N7-C8-C9-C10 27°; C9-C10-C11-C12 157°	10.57
4	C1-S2-C3-C4 -107°; N7-C8-C9-C10 -5°; C9-C10-C11-C12 -171°	11.75
5	C1-S2-C3-C4 -119°; N7-C8-C9-C10 26°; C9-C10-C11-C12 163°	12.60